Geometry, calculated (gas phase, Å, at the energy minimum):

29
C13H13NO2
N -0.6904 0.1525 -0.2010
C -2.8861 -0.3401 0.7283
C 0.6291 -1.4633 0.6324
H 1.0959 1.2351 -2.6497
C 2.9719 -1.6371 0.1793
C 1.7238 0.2007 -0.8409
H 3.8063 -0.1281 -1.1167
H -1.0354 0.9737 -0.6654
C -0.6973 -1.6667 1.1188
C 1.8514 -2.1335 0.8115
C 1.6029 1.4020 -1.7066
H 0.6903 3.4368 -1.5729
H -5.2982 -1.7013 2.3425
H 3.9229 -2.1349 0.3043
C -1.4671 -0.6602 0.5899
H 1.3320 2.7853 0.0065
C 2.9062 -0.4861 -0.6346
H -1.0515 -2.4448 1.7715
C 1.3567 2.7506 -1.0727
H -5.0731 0.0536 2.0955
H 2.9061 2.9243 -2.6601
C -4.9281 -0.9360 1.6708
C 0.5932 -0.3139 -0.1890
H -5.4338 -0.9898 0.7104
H 1.9107 -3.0161 1.4330
O -3.4097 0.6093 0.1899
O -3.5320 -1.2106 1.5123
H 3.5243 2.2931 -1.0667
C 2.6791 2.4455 -1.7204
SMILES: COC(=O)c1cc2cccc(C3CC3)c2[nH]1

20
C7H5BFN3O3
C 0.7452 -1.9824 1.2782
N 1.4168 1.3717 1.7891
N 1.2332 -0.9219 1.8226
O 1.5865 3.6286 1.7455
N 0.3570 2.7075 0.1018
O -1.1377 -0.0380 -2.7832
C 0.9172 0.2560 1.2193
C 0.1113 0.3205 0.0601
C -0.1260 1.6202 -0.4495
C 1.1103 2.5056 1.2055
H -2.4051 -2.4599 -1.1844
H 2.1016 3.3601 2.5153
H -0.4001 -3.0234 -0.2134
H -0.7261 1.7489 -1.3400
B -1.3230 -0.9418 -1.7900
F 1.0518 -3.1417 1.8549
C -0.0808 -2.0516 0.1356
O -2.2811 -1.8954 -1.9475
C -0.4125 -0.8798 -0.5016
H -1.7387 -0.1833 -3.5184
SMILES: OB(O)c1cc(F)nc2nc(O)ncc12

22
C7H10NO3P
C 0.3405 2.4227 -1.2480
P -1.1763 -0.6529 1.7080
C -0.4826 0.5103 0.5004
O -2.3967 0.1740 2.2423
H 1.2021 -1.6081 0.6135
C 1.2429 -1.1516 -0.3741
C 0.5789 0.1968 -0.3525
H 2.2969 -1.0109 -0.6197
H -0.4480 -2.2678 -1.1197
C 0.5896 -2.0865 -1.3916
C -0.7064 2.6324 -0.3601
H -1.2379 3.5735 -0.3315
H 1.8029 1.0001 -1.9183
H 0.6247 -1.6536 -2.3914
C 0.9823 1.1944 -1.2394
H 0.0749 -1.5486 3.1705
O -1.4529 -2.0016 1.2241
H -2.3574 1.0624 1.8358
H 0.6411 3.2066 -1.9272
H 1.1094 -3.0430 -1.4155
O -0.1159 -0.6465 2.8971
N -1.1120 1.6979 0.4973
SMILES: CCc1cccnc1P(=O)(O)O

31
C15H15N
H -0.5189 -1.1234 1.1427
H 1.7732 -3.4506 -0.6408
C 1.1035 0.2143 0.9359
H -1.2983 2.8199 -2.5911
C -0.6650 1.2755 -1.2486
H 1.6268 2.7833 3.0814
H -1.2695 -2.9721 -0.2498
H 2.7515 -0.8137 0.0012
H 0.9491 -1.2630 -1.5367
C 1.8430 1.9788 2.3902
H -2.7234 -0.6497 0.6200
H 0.3878 1.4383 -1.4420
H 0.9391 -3.1121 0.9415
C -2.9691 1.8684 -1.6341
C -1.6145 2.0581 -1.8923
H -3.7083 2.4807 -2.1310
H -0.2178 1.4922 2.0627
H 4.4624 0.5938 1.0853
C -0.3704 -2.8831 -0.8424
H -4.4148 0.7410 -0.5185
H -0.4386 -3.3014 -1.8343
C -1.0535 0.2898 -0.3398
C 0.9532 -2.9695 -0.1296
C -2.4107 0.1082 -0.0871
C 0.8092 1.2499 1.8238
C 2.4468 -0.0227 0.6702
C -3.3654 0.8918 -0.7292
C 3.4129 0.7686 1.2868
C -0.0195 -0.5984 0.3209
N 3.1383 1.7577 2.1362
C 0.4610 -1.6508 -0.6513
SMILES: c1ccc([C@H](c2ccncc2)C2CC2)cc1

26
C8H7F3N6O2
N -1.5151 -2.8402 -0.9459
C -0.7156 0.2206 1.9252
F 1.4338 1.1887 -3.1991
H -2.0148 -0.3616 -1.7156
N -2.6548 -2.1570 0.8376
H 2.0325 0.1848 -1.0874
H -2.4933 0.1598 -0.0664
H 3.0776 1.3489 -0.2132
C 1.2558 0.9018 0.7752
C 1.0526 1.1274 3.0216
C -1.7977 -0.4341 -0.6561
H -1.7346 -4.8824 -0.4491
C -1.9302 -3.8549 -0.2061
N -1.9875 -1.8121 -0.2558
C -0.0275 0.3512 0.7275
N -0.1719 0.6219 3.0797
O 1.4479 2.1711 -1.2010
F 1.2445 3.3259 -3.0090
C 2.0568 1.0858 -0.4759
N -2.6288 -3.4603 0.8833
O -0.4738 -0.0126 -0.5103
H 1.4951 1.4458 3.9547
N 1.7984 1.2847 1.9241
C 1.8134 2.2561 -2.4859
H -1.7010 -0.2208 1.9835
F 3.1381 2.3615 -2.6355
SMILES: FC(F)(F)OCc1ncncc1OCn1ncnn1

15
C7H5N3
H 3.2391 0.3814 1.0574
H -1.5595 -1.8428 -1.4136
N -1.1357 1.4533 0.4943
H -3.1254 1.6491 0.0858
C 1.0088 -1.3785 -0.4882
C -1.4192 -0.9143 -0.8703
N 2.1785 -1.0449 0.0021
C 1.2080 1.0004 0.8589
N -2.4663 -0.1393 -0.7189
H 0.9460 -2.3229 -1.0182
C -2.2541 1.0190 -0.0324
C -0.1492 -0.5762 -0.3555
H 1.3213 1.9304 1.3956
C -0.0516 0.6440 0.3349
C 2.2593 0.1415 0.6684
SMILES: c1cc2ncncc2cn1